One bond to hydrogen stretched or pressed, calculated positions (Å) and forces (eV/Å, ±0.009). Atoms in the order of the SMILES, hydrogens last

molecule	bond	relaxed length (Å)	length (Å)	force on H, away from its neighbour (eV/Å)	energy above the relaxed shape (eV)
Nc1ccc(CN(C=O)CO)cc1	C10–H22	1.09	1.30	-3.98	0.53

Nc1ccc(CN(C=O)CO)cc1:

25
positions, forces
N -3.56 -1.83 -0.60 -0.03 0.00 0.00
C -2.35 -1.14 -0.62 0.04 0.01 -0.01
C -2.33 0.26 -0.60 -0.04 -0.01 0.01
C -1.12 0.94 -0.69 0.01 0.02 0.00
C 0.09 0.26 -0.79 0.00 0.01 0.00
C 1.40 0.99 -0.81 -0.05 0.03 0.00
N 2.14 0.87 0.44 0.10 0.03 0.29
C 3.12 -0.06 0.56 0.06 -0.07 0.01
O 3.51 -0.78 -0.33 -0.02 0.02 -0.01
C 1.59 1.48 1.63 2.42 0.37 2.25
O 0.63 0.69 2.29 0.32 0.14 0.07
C 0.06 -1.14 -0.81 -0.01 -0.03 0.00
C -1.14 -1.83 -0.74 0.00 0.00 0.01
H -3.49 -2.77 -0.25 0.00 -0.01 0.00
H -4.32 -1.33 -0.18 0.00 0.00 0.00
H -3.26 0.81 -0.53 0.02 0.00 0.00
H -1.12 2.02 -0.67 0.00 0.00 0.00
H 2.06 0.59 -1.59 0.01 0.00 0.01
H 1.24 2.05 -1.01 0.00 0.01 -0.01
H 3.55 -0.08 1.57 -0.01 0.02 -0.03
H 1.17 2.44 1.34 0.13 0.02 0.14
H 2.55 1.66 2.49 -2.93 -0.56 -2.64
H -0.10 0.52 1.68 -0.02 0.00 -0.07
H 0.99 -1.69 -0.89 0.00 0.01 0.00
H -1.14 -2.91 -0.76 0.00 0.01 0.00